Calculated electron affinities of radicals (gas phase, 298.15 K, machine-learned potential, ±0.5 kcal/mol)

radical: anion | electron affinity (kcal/mol)
COC1=C[N]C(OC(C)=O)=N1: COc1c[n-]c(OC(C)=O)n1 | 58.2
[CH2]C(=O)Oc1nc(OC)c[nH]1: [CH2-]C(=O)Oc1nc(OC)c[nH]1 | 59.1
COC1=C[N]C(S(C)(=O)=O)=N1: COc1c[n-]c(S(C)(=O)=O)n1 | 71.2
[CH2]S(=O)(=O)c1nc(OC)c[nH]1: [CH2-]S(=O)(=O)c1nc(OC)c[nH]1 | 59.5
COC1=C[N]C([N+](=O)[O-])=N1: COc1c[n-]c([N+](=O)[O-])n1 | 74.8
COC1=C[N]C=N1: COc1c[n-]cn1 | 49.4
COC1=NC(Br)=C[N]1: COc1nc(Br)c[n-]1 | 59.1
COC1=NC(C(F)(F)F)=C[N]1: COc1nc(C(F)(F)F)c[n-]1 | 69.0
COC1=NC(C)=C[N]1: COc1nc(C)c[n-]1 | 48.5
COC1=NC(Cc2ccccc2)=C[N]1: COc1nc(Cc2ccccc2)c[n-]1 | 53.0
COc1nc([O])c[nH]1: COc1nc([O-])c[nH]1 | 33.2
COC1=NC(O)=C[N]1: COc1nc(O)c[n-]1 | 44.9
[CH2]S(=O)(=O)c1c[nH]c(OC)n1: [CH2-]S(=O)(=O)c1c[nH]c(OC)n1 | 49.1
COC1=NC(S(C)(=O)=O)=C[N]1: COc1nc(S(C)(=O)=O)c[n-]1 | 74.4
COc1nc([S])c[nH]1: COc1nc([S-])c[nH]1 | 41.7
COC1=NC(S)=C[N]1: COc1nc(S)c[n-]1 | 54.0
COC1=NC([N+](=O)[O-])=C[N]1: COc1nc([N+](=O)[O-])c[n-]1 | 77.6